Enthalpies of isomers, computed (gas phase, 298.15 K):

**C13H11BrN2O2S2 (±1.3 kJ/mol)**

isomer,enthalpy above the lowest of these (kJ/mol)
Brc1ccncc1S[C@]12Cc3oncc3C[C@@H]1OCS2,0.0
Brc1ccncc1S[C@]12Cc3oncc3C[C@H]1OCS2,2.8

**C10H16N6O3 (±3 kJ/mol)**

isomer,enthalpy above the lowest of these (kJ/mol)
CC(=O)N[C@H]1CCC[C@H](OC(=O)c2nnn[nH]2)NC1,0.0
CC(C)(C)[C@H]1C[C@@H]([N+](=O)[O-])[C@@H]1NC(=O)c1nn[nH]n1,311.9
N#Cc1cnoc1[C@H](NO)O[C@H]1CNCC[C@@H]1NN,395.3

**C6H8BrNO (±1.7 kJ/mol)**

isomer,enthalpy above the lowest of these (kJ/mol)
CC(=O)NCC#CCBr,0.0
C#CCN(C)C(=O)CBr,44.1

**C9H11ClF4N2O4 (±1.3 kJ/mol)**

isomer,enthalpy above the lowest of these (kJ/mol)
O=C[C@]1(CNC(=O)OCOC(F)(F)F)NCC[C@@]1(F)Cl,0.0
O=C[C@]1(CNC(=O)OCOC(F)(F)F)NCC[C@]1(F)Cl,1.9